Geometry of O/N=C(/OCC1CCCCCC1)n1ncnn1, C10H17N5O2 (calculated, gas phase, Å, at the energy minimum):

Rotational constants (GHz): 1.012, 0.207, 0.181

34
C10H17N5O2
N -4.41 -0.43 -2.06
H 1.85 0.82 -1.67
C -2.83 -0.76 -0.27
C 0.42 0.55 0.61
C 2.54 1.19 1.98
H 4.12 -0.04 0.16
N -4.61 -0.97 -3.23
H 2.71 -0.70 -1.68
H 2.99 0.21 2.17
H 1.72 -1.19 0.63
O -4.64 -1.66 0.62
C -3.66 -1.92 -3.37
C 3.52 0.73 -0.32
C -0.97 0.04 0.91
H -3.57 -2.54 -4.24
C 3.18 1.78 0.73
H 2.78 1.80 2.85
H -1.55 0.76 1.48
O -1.64 -0.19 -0.35
C 1.27 -0.52 -0.11
H 0.71 0.37 2.74
N -3.36 -1.06 -1.55
H 2.53 2.56 0.30
H -4.96 -1.78 1.52
H 0.56 2.01 2.16
H 4.16 1.18 -1.09
H -0.94 -0.90 1.46
H 0.32 1.40 -0.07
N -2.85 -2.00 -2.33
H 0.60 -1.12 -0.72
N -3.42 -1.01 0.83
C 2.33 0.08 -1.02
H 4.10 2.29 1.02
C 1.01 1.05 1.93